## Conformers of COC(=O)[C@@H]1C[C@H](C(N)=O)[C@@H](C(N)=O)C[C@@](C=O)(C(=O)OC)C1 (computed, isolated molecules, atoms numbered as in the SMILES, hydrogens last, machine-learned potential, ±0.4 kJ/mol)

{"conformer": "1", "shape": "C1-O2-C3-O4 -2°; O2-C3-C5-C6 -68°; C6-C7-C8-N9 126°; C7-C8-N9-H31 30°; C7-C11-C12-N13 -156°; hydrogen bond N9-H···O14 2.25 Å; hydrogen bond N13-H···O18 2.24 Å", "energy_above_the_lowest_kj_per_mol": 0.0}
{"conformer": "2", "shape": "C1-O2-C3-O4 2°; O2-C3-C5-C6 -159°; C6-C7-C8-N9 12°; C7-C8-N9-H31 -14°; C7-C11-C12-N13 -72°; hydrogen bond N9-H···O4 1.90 Å; hydrogen bond N13-H···O10 2.01 Å", "energy_above_the_lowest_kj_per_mol": 6.1}
{"conformer": "3", "shape": "C1-O2-C3-O4 1°; O2-C3-C5-C6 -166°; C6-C7-C8-N9 17°; C7-C8-N9-H31 -14°; C7-C11-C12-N13 -74°; hydrogen bond N9-H···O4 1.92 Å; hydrogen bond N13-H···O10 2.06 Å", "energy_above_the_lowest_kj_per_mol": 7.9}
{"conformer": "4", "shape": "C1-O2-C3-O4 -2°; O2-C3-C5-C6 -59°; C6-C7-C8-N9 141°; C7-C8-N9-H31 23°; C7-C11-C12-N13 -126°; hydrogen bond N9-H···O14 2.29 Å", "energy_above_the_lowest_kj_per_mol": 18.6}